Calculated conformers (isolated molecules, atoms numbered as in the SMILES, hydrogens last, ±0.4 kJ/mol)

**O=[N+]([O-])c1ccc(/C(=C\CO)C2CC2)cc1**

conformer	shape	energy above the lowest (kJ/mol)
1	O1-N2-C4-C5 -1°; C6-C7-C8-C9 -46°; C8-C9-C10-O11 -133°; C9-C10-O11-H22 62°; C7-C8-C12-C13 164°	0.00
2	O1-N2-C4-C5 179°; C6-C7-C8-C9 -130°; C8-C9-C10-O11 -100°; C9-C10-O11-H22 -167°; C7-C8-C12-C13 153°	2.69
3	O1-N2-C4-C5 1°; C6-C7-C8-C9 -47°; C8-C9-C10-O11 95°; C9-C10-O11-H22 58°; C7-C8-C12-C13 -75°	2.75
4	O1-N2-C4-C5 1°; C6-C7-C8-C9 -55°; C8-C9-C10-O11 -129°; C9-C10-O11-H22 60°; C7-C8-C12-C13 -82°	3.18
5	O1-N2-C4-C5 -179°; C6-C7-C8-C9 124°; C8-C9-C10-O11 -138°; C9-C10-O11-H22 -177°; C7-C8-C12-C13 -156°	6.27

**O=[N+]([O-])c1ccc(/C(=C/[SiH3])C2CC2)cc1**

conformer	shape	energy above the lowest (kJ/mol)
1	O1-N2-C4-C5 0°; C6-C7-C8-C9 -149°; C7-C8-C11-C12 54°	0.00
2	O1-N2-C4-C5 -1°; C6-C7-C8-C9 -152°; C7-C8-C11-C12 -152°	2.94
3	O1-N2-C4-C5 177°; C6-C7-C8-C9 42°; C7-C8-C11-C12 167°	9.84

**O=[N+]([O-])c1ccc(/C(=C\[SiH3])C2CC2)cc1**

conformer	shape	energy above the lowest (kJ/mol)
1	O1-N2-C4-C5 180°; C6-C7-C8-C9 -54°; C7-C8-C11-C12 -155°	0.00
2	O1-N2-C4-C5 0°; C6-C7-C8-C9 -90°; C7-C8-C11-C12 145°	4.63

**O=[N+]([O-])c1ccc(/C=C(/C(F)F)C2CC2)cc1**

conformer	shape	energy above the lowest (kJ/mol)
1	O1-N2-C4-C5 178°; C6-C7-C8-C9 36°; C8-C9-C10-F11 2°; C8-C9-C13-C14 173°	0.00
2	O1-N2-C4-C5 1°; C6-C7-C8-C9 -37°; C8-C9-C10-F11 -2°; C8-C9-C13-C14 -112°	0.24
3	O1-N2-C4-C5 -180°; C6-C7-C8-C9 -145°; C8-C9-C10-F11 13°; C8-C9-C13-C14 45°	3.27

**O=[N+]([O-])c1ccc(/C=C(/C2CC2)C(F)(F)F)cc1**

conformer	shape	energy above the lowest (kJ/mol)
1	O1-N2-C4-C5 -180°; C6-C7-C8-C9 -138°; C8-C9-C10-C11 29°; C8-C9-C13-F14 151°	0.00
2	O1-N2-C4-C5 0°; C6-C7-C8-C9 -48°; C8-C9-C10-C11 21°; C8-C9-C13-F14 -35°	3.74
3	O1-N2-C4-C5 -180°; C6-C7-C8-C9 -111°; C8-C9-C10-C11 -93°; C8-C9-C13-F14 -118°	6.49

**O=[N+]([O-])c1ccc(/C=C(/C2CCC2)C2CC2)cc1**

conformer	shape	energy above the lowest (kJ/mol)
1	O1-N2-C4-C5 180°; C6-C7-C8-C9 -38°; C8-C9-C10-C11 -120°; C8-C9-C14-C15 -43°	0.00
2	O1-N2-C4-C5 0°; C6-C7-C8-C9 -40°; C8-C9-C10-C11 3°; C8-C9-C14-C15 -41°	2.83